# Conformers of N[C@H]1C[C@H]2CCN[C@@]2(/C=C\c2ccc([N+](=O)[O-])c(S)c2)N1 (computed, isolated molecules, atoms numbered as in the SMILES, hydrogens last, machine-learned potential, ±0.004 eV)

| conformer | shape | ΔE (eV) |
| --- | --- | --- |
| 1 | H22-N1-C2-C3 -67°; N7-C8-C9-C10 121°; C9-C10-C11-C12 105°; C13-C14-N15-O16 -29°; C14-C18-S19-H37 18° | 0.000 |
| 2 | H22-N1-C2-C3 174°; N7-C8-C9-C10 3°; C9-C10-C11-C12 -91°; C13-C14-N15-O16 27°; C14-C18-S19-H37 -17° | 0.047 |
| 3 | H22-N1-C2-C3 167°; N7-C8-C9-C10 12°; C9-C10-C11-C12 -111°; C13-C14-N15-O16 -150°; C14-C18-S19-H37 -18° | 0.069 |
| 4 | H22-N1-C2-C3 -52°; N7-C8-C9-C10 -2°; C9-C10-C11-C12 -84°; C13-C14-N15-O16 25°; C14-C18-S19-H37 -16° | 0.075 |